# Electron affinities of radicals, computed (isolated molecules, 298.15 K, ±0.02 eV)

radical: anion, electron affinity (eV)
- C=CC1CCCCC1[O]: C=CC1CCCCC1[O-], 2.112
- CC1CCCC[C]1C#N: CC1CCCC[C-]1C#N, 1.330